**Conformers, computed (gas phase, atoms numbered as in the SMILES, hydrogens last, from a machine-learned potential, ±0.1 kcal/mol)**

**CO/C(CC#N)=N\O**

conformer: shape | energy above the lowest (kcal/mol)
1: C1-O2-C3-C4 145°; O2-C3-C4-C5 -64°; C3-N7-O8-H14 -179° | 0.00
2: C1-O2-C3-C4 14°; O2-C3-C4-C5 63°; C3-N7-O8-H14 -180° | 1.42
3: C1-O2-C3-C4 27°; O2-C3-C4-C5 58°; C3-N7-O8-H14 -1° | 2.02
4: C1-O2-C3-C4 3°; O2-C3-C4-C5 180°; C3-N7-O8-H14 180° | 3.51
5: C1-O2-C3-C4 0°; O2-C3-C4-C5 179°; C3-N7-O8-H14 0° | 5.18

**CO/C(CC(=O)O)=N/O**

1: C1-O2-C3-C4 -176°; O2-C3-C4-C5 99°; C3-C4-C5-O6 -11°; C4-C5-O7-H15 179°; C3-N8-O9-H16 178° | 0.00
2: C1-O2-C3-C4 -178°; O2-C3-C4-C5 114°; C3-C4-C5-O6 149°; C4-C5-O7-H15 -179°; C3-N8-O9-H16 178° | 0.40
3: C1-O2-C3-C4 -178°; O2-C3-C4-C5 65°; C3-C4-C5-O6 142°; C4-C5-O7-H15 4°; C3-N8-O9-H16 180° | 2.62

**CO/C(CCF)=N/O**

1: C1-O2-C3-C4 -178°; O2-C3-C4-C5 97°; C3-C4-C5-F6 -178°; C3-N7-O8-H16 -177° | 0.00
2: C1-O2-C3-C4 -179°; O2-C3-C4-C5 51°; C3-C4-C5-F6 63°; C3-N7-O8-H16 177° | 0.53
3: C1-O2-C3-C4 -5°; O2-C3-C4-C5 102°; C3-C4-C5-F6 -66°; C3-N7-O8-H16 -177° | 6.85
4: C1-O2-C3-C4 41°; O2-C3-C4-C5 78°; C3-C4-C5-F6 -177°; C3-N7-O8-H16 -179° | 7.27